# Bond lengths and angles, calculated (isolated molecules, atoms numbered as in the SMILES, hydrogens last)

## CS[C@H]1N[C@H](CN)[C@@H](C)CS1

bond: length (Å)
C1-S2: 1.803
S2-C3: 1.843
C3-N4: 1.432
N4-C5: 1.456
C5-C6: 1.522
C6-N7: 1.467
C5-C8: 1.530
C8-C9: 1.526
C8-C10: 1.527
C10-S11: 1.807
S11-C3: 1.805

angle: value (degrees)
C1-S2-C3: 98.7
S2-C3-N4: 116.5
S2-C3-S11: 107.1
N4-C3-S11: 111.3
C3-N4-C5: 116.7
N4-C5-C6: 106.7
N4-C5-C8: 110.3
C6-C5-C8: 113.3
C5-C6-N7: 109.5
C5-C8-C9: 112.3
C5-C8-C10: 109.9
C9-C8-C10: 108.6
C8-C10-S11: 113.8
C10-S11-C3: 97.4

## CS[C@H]1N[C@@H](CN)[C@H](C)CS1

bond: length (Å)
C1-S2: 1.802
S2-C3: 1.803
C3-N4: 1.432
N4-C5: 1.461
C5-C6: 1.524
C6-N7: 1.464
C5-C8: 1.537
C8-C9: 1.526
C8-C10: 1.526
C10-S11: 1.807
S11-C3: 1.830

angle: value (degrees)
C1-S2-C3: 98.4
S2-C3-N4: 111.4
S2-C3-S11: 105.5
N4-C3-S11: 115.1
C3-N4-C5: 115.2
N4-C5-C6: 107.2
N4-C5-C8: 113.7
C6-C5-C8: 113.0
C5-C6-N7: 110.3
C5-C8-C9: 111.9
C5-C8-C10: 110.5
C9-C8-C10: 108.9
C8-C10-S11: 114.0
C10-S11-C3: 95.3

## C[Si](C)(C)C(=C=O)CCc1ccccc1

bond: length (Å)
C1-Si2: 1.865
Si2-C3: 1.868
Si2-C4: 1.865
Si2-C5: 1.863
C5=C6: 1.309
C6=O7: 1.167
C5-C8: 1.522
C8-C9: 1.535
C9-C10: 1.503
C10:C11: 1.394
C11:C12: 1.391
C12:C13: 1.390
C13:C14: 1.391
C14:C15: 1.390
C15:C10: 1.395

angle: value (degrees)
C1-Si2-C3: 110.6
C1-Si2-C4: 110.7
C1-Si2-C5: 108.6
C3-Si2-C4: 109.2
C3-Si2-C5: 108.7
C4-Si2-C5: 109.0
Si2-C5-C6: 115.4
Si2-C5-C8: 123.0
C6-C5-C8: 121.4
C5-C6-O7: 177.7
C5-C8-C9: 113.4
C8-C9-C10: 112.4
C9-C10-C11: 121.1
C9-C10-C15: 120.2

## COC[C@H]1C=C(C2CCC2)C1

bond: length (Å)
C1-O2: 1.407
O2-C3: 1.411
C3-C4: 1.507
C4-C5: 1.513
C5=C6: 1.343
C6-C7: 1.477
C7-C8: 1.551
C8-C9: 1.543
C9-C10: 1.543
C6-C11: 1.520
C11-C4: 1.562
C10-C7: 1.552

angle: value (degrees)
C1-O2-C3: 111.5
O2-C3-C4: 108.8
C3-C4-C5: 116.4
C3-C4-C11: 114.4
C5-C4-C11: 85.9
C4-C5-C6: 94.4
C5-C6-C7: 135.5
C5-C6-C11: 93.9
C7-C6-C11: 130.6
C6-C7-C8: 118.8
C6-C7-C10: 118.7
C8-C7-C10: 87.3
C7-C8-C9: 88.4
C8-C9-C10: 87.9